Bonds broken and formed, computed (isolated molecules, 298.15 K, bond dissociation enthalpies in kJ/mol, ±2 kJ/mol)

CN(C)CC=NCC#N + OO → CN(C)CC=NCO + N#CO
Broken: C-C in CN(C)CC=NCC#N 442.6, O-O in OO 209.5
Formed: C-O in CN(C)CC=NCO 356.5, C-O in N#CO 491.9
ΔH = 652.1 - 848.4 = -196.3 kJ/mol

CN(C)CC=NCC(F)(F)F + S → CN(C)CC=NCS + FC(F)F
Broken: C-C in CN(C)CC=NCC(F)(F)F 367.6, S-H in S 380.5
Formed: C-S in CN(C)CC=NCS 262.7, C-H in FC(F)F 446.1
ΔH = 748.1 - 708.8 = 39.3 kJ/mol

CN(C)CC=NCF + Br → FCN=CBr + CN(C)C
Broken: C-C in CN(C)CC=NCF 353.3, Br-H in Br 364.7
Formed: C-Br in FCN=CBr 302.7, C-H in CN(C)C 386.8
ΔH = 718.0 - 689.5 = 28.5 kJ/mol